## Bond dissociation enthalpies (computed, gas phase, 298.15 K, ±3 kJ/mol)

### COC(=O)c1ccc2nc(C(=O)OC)[nH]c2c1

| bond | radicals formed | bond dissociation enthalpy (kJ/mol) |
| --- | --- | --- |
| C-O | [CH3] + COC(=O)c1nc2ccc(C([O])=O)cc2[nH]1 | 366 |
| C-O | C[O] + COC(=O)c1nc2ccc([C]=O)cc2[nH]1 | 420 |
| C-C | CO[C]=O + COC(=O)c1nc2cc[c]cc2[nH]1 | 454 |
| C-C | COC(=O)c1ccc2n[c][nH]c2c1 + CO[C]=O | 460 |
| C-O | COC(=O)c1ccc2nc([C]=O)[nH]c2c1 + C[O] | 428 |
| C-O | COC(=O)c1ccc2nc(C([O])=O)[nH]c2c1 + [CH3] | 379 |
| C-H | [CH2]OC(=O)c1ccc2nc(C(=O)OC)[nH]c2c1 + [H] | 415 |
| C-H | COC(=O)c1[c]cc2nc(C(=O)OC)[nH]c2c1 + [H] | 477 |
| C-H | COC(=O)c1c[c]c2nc(C(=O)OC)[nH]c2c1 + [H] | 481 |
| C-H | [CH2]OC(=O)c1nc2ccc(C(=O)OC)cc2[nH]1 + [H] | 417 |
| N-H | COC(=O)C1=Nc2ccc(C(=O)OC)cc2[N]1 + [H] | 443 |
| C-H | COC(=O)c1[c]c2[nH]c(C(=O)OC)nc2cc1 + [H] | 481 |

### COC(=O)c1ccc2nc(C(C)(C)C)[nH]c2c1

| bond | radicals formed | bond dissociation enthalpy (kJ/mol) |
| --- | --- | --- |
| C-O | [CH3] + CC(C)(C)c1nc2ccc(C([O])=O)cc2[nH]1 | 364 |
| C-O | C[O] + CC(C)(C)c1nc2ccc([C]=O)cc2[nH]1 | 419 |
| C-C | CO[C]=O + CC(C)(C)c1nc2cc[c]cc2[nH]1 | 457 |
| C-C | COC(=O)c1ccc2n[c][nH]c2c1 + C[C](C)C | 447 |
| C-C | COC(=O)c1ccc2nc([C](C)C)[nH]c2c1 + [CH3] | 315 |
| C-H | [CH2]OC(=O)c1ccc2nc(C(C)(C)C)[nH]c2c1 + [H] | 414 |
| C-H | COC(=O)c1[c]cc2nc(C(C)(C)C)[nH]c2c1 + [H] | 476 |
| C-H | COC(=O)c1c[c]c2nc(C(C)(C)C)[nH]c2c1 + [H] | 480 |
| C-H | [CH2]C(C)(C)c1nc2ccc(C(=O)OC)cc2[nH]1 + [H] | 426 |
| N-H | COC(=O)c1ccc2c(c1)[N]C(C(C)(C)C)=N2 + [H] | 415 |
| C-H | COC(=O)c1[c]c2[nH]c(C(C)(C)C)nc2cc1 + [H] | 479 |

### COC(=O)c1ccc2nc(C(C)=O)[nH]c2c1

| bond | radicals formed | bond dissociation enthalpy (kJ/mol) |
| --- | --- | --- |
| C-O | [CH3] + CC(=O)c1nc2ccc(C([O])=O)cc2[nH]1 | 367 |
| C-O | C[O] + CC(=O)c1nc2ccc([C]=O)cc2[nH]1 | 421 |
| C-C | CO[C]=O + CC(=O)c1nc2cc[c]cc2[nH]1 | 454 |
| C-C | COC(=O)c1ccc2n[c][nH]c2c1 + C[C]=O | 438 |
| C-C | COC(=O)c1ccc2nc([C]=O)[nH]c2c1 + [CH3] | 382 |
| C-H | [CH2]OC(=O)c1ccc2nc(C(C)=O)[nH]c2c1 + [H] | 415 |
| C-H | COC(=O)c1[c]cc2nc(C(C)=O)[nH]c2c1 + [H] | 477 |
| C-H | COC(=O)c1c[c]c2nc(C(C)=O)[nH]c2c1 + [H] | 481 |
| C-H | [CH2]C(=O)c1nc2ccc(C(=O)OC)cc2[nH]1 + [H] | 399 |
| N-H | COC(=O)c1ccc2c(c1)[N]C(C(C)=O)=N2 + [H] | 446 |
| C-H | COC(=O)c1[c]c2[nH]c(C(C)=O)nc2cc1 + [H] | 481 |

### COC(=O)c1ccc2nc(C(N)=O)[nH]c2c1

| bond | radicals formed | bond dissociation enthalpy (kJ/mol) |
| --- | --- | --- |
| C-O | [CH3] + NC(=O)c1nc2ccc(C([O])=O)cc2[nH]1 | 367 |
| C-O | C[O] + NC(=O)c1nc2ccc([C]=O)cc2[nH]1 | 420 |
| C-C | CO[C]=O + NC(=O)c1nc2cc[c]cc2[nH]1 | 454 |
| C-C | COC(=O)c1ccc2n[c][nH]c2c1 + N[C]=O | 460 |
| C-N | COC(=O)c1ccc2nc([C]=O)[nH]c2c1 + [NH2] | 448 |
| C-H | [CH2]OC(=O)c1ccc2nc(C(N)=O)[nH]c2c1 + [H] | 415 |
| C-H | COC(=O)c1[c]cc2nc(C(N)=O)[nH]c2c1 + [H] | 477 |
| C-H | COC(=O)c1c[c]c2nc(C(N)=O)[nH]c2c1 + [H] | 481 |
| N-H | COC(=O)c1ccc2nc(C([NH])=O)[nH]c2c1 + [H] | 488 |
| N-H | COC(=O)c1ccc2c(c1)[N]C(C(N)=O)=N2 + [H] | 449 |
| C-H | COC(=O)c1[c]c2[nH]c(C(N)=O)nc2cc1 + [H] | 481 |

### COC(=O)c1ccc2nc(C)[nH]c2c1

| bond | radicals formed | bond dissociation enthalpy (kJ/mol) |
| --- | --- | --- |
| C-O | [CH3] + Cc1nc2ccc(C([O])=O)cc2[nH]1 | 364 |
| C-O | C[O] + Cc1nc2ccc([C]=O)cc2[nH]1 | 419 |
| C-C | CO[C]=O + Cc1nc2cc[c]cc2[nH]1 | 457 |
| C-C | COC(=O)c1ccc2n[c][nH]c2c1 + [CH3] | 461 |
| C-H | [CH2]OC(=O)c1ccc2nc(C)[nH]c2c1 + [H] | 415 |
| C-H | COC(=O)c1[c]cc2nc(C)[nH]c2c1 + [H] | 477 |
| C-H | COC(=O)c1c[c]c2nc(C)[nH]c2c1 + [H] | 480 |
| C-H | [CH2]c1nc2ccc(C(=O)OC)cc2[nH]1 + [H] | 380 |
| N-H | COC(=O)c1ccc2c(c1)[N]C(C)=N2 + [H] | 417 |
| C-H | COC(=O)c1[c]c2[nH]c(C)nc2cc1 + [H] | 479 |

### COC(=O)c1ccc2nc(Cl)[nH]c2c1

| bond | radicals formed | bond dissociation enthalpy (kJ/mol) |
| --- | --- | --- |
| C-O | [CH3] + [O]C(=O)c1ccc2nc(Cl)[nH]c2c1 | 367 |
| C-O | C[O] + O=[C]c1ccc2nc(Cl)[nH]c2c1 | 421 |
| C-C | CO[C]=O + Clc1nc2cc[c]cc2[nH]1 | 456 |
| C-Cl | COC(=O)c1ccc2n[c][nH]c2c1 + [Cl] | 413 |
| C-H | [CH2]OC(=O)c1ccc2nc(Cl)[nH]c2c1 + [H] | 415 |
| C-H | COC(=O)c1[c]cc2nc(Cl)[nH]c2c1 + [H] | 477 |
| C-H | COC(=O)c1c[c]c2nc(Cl)[nH]c2c1 + [H] | 482 |
| N-H | COC(=O)c1ccc2c(c1)[N]C(Cl)=N2 + [H] | 414 |
| C-H | COC(=O)c1[c]c2[nH]c(Cl)nc2cc1 + [H] | 481 |